Conformers (computed, gas phase, atoms numbered as in the SMILES, hydrogens last, ±0.4 kJ/mol)

C[C@@]12CCCC[C@@H]1C[C@@H]2NC[C@]1(F)CCSC1:

conformer: shape | ΔE (kJ/mol)
- 1: C8-C9-N10-C11 69°; C9-N10-C11-C12 -179°; N10-C11-C12-F13 60°; C1 on C2 axial; C9 on C2 axial; C8 on C7 axial | 0.00
- 2: C8-C9-N10-C11 74°; C9-N10-C11-C12 -179°; N10-C11-C12-F13 -61°; C1 on C2 axial; C9 on C2 axial; C8 on C7 axial | 0.64
- 3: C8-C9-N10-C11 72°; C9-N10-C11-C12 179°; N10-C11-C12-F13 66°; C1 on C2 axial; C9 on C2 axial; C8 on C7 axial | 2.15
- 4: C8-C9-N10-C11 -173°; C9-N10-C11-C12 -167°; N10-C11-C12-F13 178°; C1 on C2 axial; C9 on C2 axial; C8 on C7 axial | 3.05
- 5: C8-C9-N10-C11 73°; C9-N10-C11-C12 -165°; N10-C11-C12-F13 -180°; C1 on C2 axial; C9 on C2 axial; C8 on C7 axial | 6.76

C[C@@]12CCCC[C@@H]1C[C@H]2NC[C@]1(F)CCSC1:

- 1: C8-C9-N10-C11 -69°; C9-N10-C11-C12 -178°; N10-C11-C12-F13 -63° | 0.00
- 2: C8-C9-N10-C11 -171°; C9-N10-C11-C12 178°; N10-C11-C12-F13 -62°; C1 on C2 axial; C9 on C2 axial; C8 on C7 axial | 1.08
- 3: C8-C9-N10-C11 -82°; C9-N10-C11-C12 178°; N10-C11-C12-F13 63°; C1 on C2 axial; C9 on C2 axial; C8 on C7 axial | 2.61
- 4: C8-C9-N10-C11 -81°; C9-N10-C11-C12 -103°; N10-C11-C12-F13 176° | 4.67
- 5: C8-C9-N10-C11 -69°; C9-N10-C11-C12 -169°; N10-C11-C12-F13 179° | 5.99

C[C@@]12CCCC[C@H]1C[C@@H]2NC[C@]1(F)CCSC1:

- 1: C8-C9-N10-C11 176°; C9-N10-C11-C12 178°; N10-C11-C12-F13 58°; C1 on C2 axial; C9 on C2 equatorial; C8 on C7 equatorial | 0.00
- 2: C8-C9-N10-C11 83°; C9-N10-C11-C12 180°; N10-C11-C12-F13 -61°; C1 on C2 axial; C9 on C2 equatorial; C8 on C7 equatorial | 1.81
- 3: C8-C9-N10-C11 -179°; C9-N10-C11-C12 -88°; N10-C11-C12-F13 -56°; C1 on C2 axial; C9 on C2 equatorial; C8 on C7 equatorial | 10.13
- 4: C8-C9-N10-C11 -177°; C9-N10-C11-C12 179°; N10-C11-C12-F13 173°; C1 on C2 axial; C9 on C2 equatorial; C8 on C7 equatorial | 11.78
- 5: C8-C9-N10-C11 82°; C9-N10-C11-C12 -172°; N10-C11-C12-F13 64°; C1 on C2 axial; C9 on C2 equatorial; C8 on C7 equatorial | 12.52